Electron affinities of radicals (calculated, gas phase, 298.15 K, ±3 kJ/mol)

radical	anion	electron affinity (kJ/mol)
[CH2]C(=O)CNC(=O)Nc1ccc(C(F)(F)F)cc1	[CH2-]C(=O)CNC(=O)Nc1ccc(C(F)(F)F)cc1	297.3
CC(=O)[CH]NC(=O)Nc1ccc(C(F)(F)F)cc1	CC(=O)[CH-]NC(=O)Nc1ccc(C(F)(F)F)cc1	245.9
CC(=O)C[N]C(=O)Nc1ccc(C(F)(F)F)cc1	CC(=O)C[N-]C(=O)Nc1ccc(C(F)(F)F)cc1	334.8
CC(=O)CNC(=O)[N]c1ccc(C(F)(F)F)cc1	CC(=O)CNC(=O)[N-]c1ccc(C(F)(F)F)cc1	308.4
[CH2]C(=O)Oc1ccc(Br)o1	[CH2-]C(=O)Oc1ccc(Br)o1	236.5
[CH2]C(=O)Nc1ccno1	[CH2-]C(=O)Nc1ccno1	219.5
CC(=O)[N]c1ccno1	CC(=O)[N-]c1ccno1	298.5